Vibrations (calculated, gas phase, harmonic):

CO[C@@H]1C[C@@]2(B(O)O)C[C@H]2[C@](N(C(C)=O)C(C)=O)(S(N)(=O)=O)C1, C12H21BN2O7S:

Harmonic vibrations (cm^-1): 35, 50, 56, 62, 69, 76, 91, 101, 110, 124, 125, 146, 171, 181, 190, 206, 218, 222, 235, 258, 273, 275, 301, 320, 330, 338, 362, 378, 408, 432, 441, 472, 480, 492, 508, 532, 552, 568, 585, 590, 601, 615, 664, 683, 698, 713, 752, 762, 798, 833, 881, 904, 914, 930, 946, 970, 1000, 1004, 1024, 1033, 1042, 1051, 1063, 1072, 1079, 1093, 1096, 1125, 1132, 1139, 1147, 1171, 1173, 1184, 1194, 1211, 1230, 1239, 1274, 1304, 1320, 1333, 1336, 1350, 1381, 1396, 1404, 1407, 1415, 1421, 1435, 1463, 1472, 1481, 1481, 1487, 1490, 1495, 1502, 1507, 1516, 1520, 1606, 1718, 1795, 2989, 3004, 3027, 3050, 3052, 3065, 3068, 3086, 3134, 3141, 3142, 3142, 3156, 3160, 3180, 3197, 3232, 3464, 3622, 3726, 3846
Zero-point energy: 222.0 kcal/mol
Entropy at 298.15 K (vibrations below 60 cm^-1 counted as 60): 684.0 J/(mol K)
Rotational constants (GHz): 0.304, 0.220, 0.197

CC(C)(C)C1(NO)CCCCC1, C10H21NO:

Harmonic vibrations (cm^-1): 75, 115, 160, 184, 226, 249, 263, 283, 300, 308, 322, 337, 347, 362, 377, 385, 411, 447, 469, 498, 550, 570, 686, 787, 814, 827, 866, 897, 922, 938, 948, 950, 954, 962, 1006, 1014, 1041, 1049, 1059, 1094, 1111, 1123, 1180, 1189, 1221, 1257, 1266, 1281, 1298, 1317, 1327, 1358, 1364, 1373, 1388, 1394, 1403, 1406, 1410, 1436, 1475, 1480, 1485, 1487, 1490, 1493, 1494, 1503, 1509, 1518, 1522, 1524, 3012, 3028, 3032, 3034, 3036, 3039, 3044, 3056, 3072, 3079, 3081, 3094, 3096, 3102, 3110, 3114, 3116, 3122, 3136, 3489, 3822
Zero-point energy: 191.3 kcal/mol
Entropy at 298.15 K (vibrations below 60 cm^-1 counted as 60): 450.7 J/(mol K)
Rotational constants (GHz): 1.321, 0.764, 0.674

C[Si](C)(C)n1cc(/C=N\O)c(C(=O)Oc2cccc(NO)c2)n1, C14H18N4O4Si:

Harmonic vibrations (cm^-1): 11, 19, 26, 34, 53, 61, 68, 72, 91, 136, 145, 153, 164, 168, 176, 182, 195, 199, 203, 219, 227, 250, 281, 298, 302, 346, 368, 381, 433, 438, 457, 458, 489, 555, 559, 594, 634, 636, 666, 668, 680, 685, 695, 709, 715, 735, 779, 780, 787, 800, 822, 855, 861, 864, 871, 878, 878, 892, 909, 933, 943, 966, 986, 1013, 1017, 1061, 1098, 1108, 1136, 1170, 1186, 1231, 1256, 1284, 1294, 1296, 1301, 1326, 1336, 1347, 1382, 1390, 1390, 1421, 1453, 1453, 1460, 1461, 1465, 1469, 1478, 1489, 1509, 1538, 1568, 1650, 1661, 1693, 1785, 3032, 3033, 3034, 3114, 3117, 3119, 3120, 3126, 3128, 3194, 3206, 3218, 3222, 3234, 3304, 3521, 3828, 3842
Zero-point energy: 197.3 kcal/mol
Entropy at 298.15 K (vibrations below 60 cm^-1 counted as 60): 702.0 J/(mol K)
Rotational constants (GHz): 0.382, 0.107, 0.089

CN(CCO)C(=O)CC(=O)O, C6H11NO4:

Harmonic vibrations (cm^-1): 21, 54, 76, 85, 114, 141, 180, 216, 257, 281, 336, 401, 428, 437, 498, 546, 637, 658, 671, 830, 883, 900, 926, 941, 976, 1018, 1099, 1110, 1154, 1156, 1208, 1238, 1266, 1290, 1294, 1317, 1366, 1404, 1439, 1455, 1460, 1470, 1500, 1510, 1523, 1526, 1553, 1674, 1833, 3026, 3043, 3064, 3069, 3087, 3120, 3134, 3136, 3178, 3287, 3864
Zero-point energy: 113.5 kcal/mol
Entropy at 298.15 K (vibrations below 60 cm^-1 counted as 60): 458.7 J/(mol K)
Rotational constants (GHz): 2.412, 0.541, 0.485